## Torsional profiles of C[C@@H](N)CCl (calculated, gas phase, the rest relaxed at each angle, atoms numbered as in the SMILES, hydrogens last, ±0.1 kcal/mol)

C1-C2-C4-Cl5 angle (degrees)  relative energy (kcal/mol)
0                             6.9
30                            4.4
60                            1.1
90                            2.2
120                           4.6
150                           2.0
180                           0.0
210                           3.7
240                           7.8
270                           5.3
300                           2.7
330                           4.5